Calculated conformers (gas phase, atoms numbered as in the SMILES, hydrogens last, ±0.1 kcal/mol)

**Sc1ccnc(Br)c1**

conformer: shape, energy above the lowest (kcal/mol)
1: H9-S1-C2-C3 180°, 0.00
2: H9-S1-C2-C3 0°, 0.15

**Sc1ccnc(Cc2ccccc2)c1**

1: H15-S1-C2-C3 -4°; N5-C6-C7-C8 90°; C6-C7-C8-C9 108°, 0.00
2: H15-S1-C2-C3 1°; N5-C6-C7-C8 86°; C6-C7-C8-C9 -74°, 0.02
3: H15-S1-C2-C3 -177°; N5-C6-C7-C8 113°; C6-C7-C8-C9 -66°, 0.04
4: H15-S1-C2-C3 -2°; N5-C6-C7-C8 106°; C6-C7-C8-C9 114°, 0.07
5: H15-S1-C2-C3 -179°; N5-C6-C7-C8 -76°; C6-C7-C8-C9 -59°, 0.75

**c1cc(C2CC2)cc(C2CC2)n1**

1: C2-C3-C4-C5 -35°; C7-C8-C9-C10 -147°, 0.00
2: C2-C3-C4-C5 -35°; C7-C8-C9-C10 35°, 1.78
3: C2-C3-C4-C5 55°; C7-C8-C9-C10 35°, 3.30
4: C2-C3-C4-C5 55°; C7-C8-C9-C10 135°, 5.31

**C#Cc1cc(C(=O)O)cc(C=C)n1**

1: C4-C5-C6-O7 180°; C5-C6-O8-H16 180°; C9-C10-C11-C12 -180°, 0.00
2: C4-C5-C6-O7 178°; C5-C6-O8-H16 180°; C9-C10-C11-C12 -4°, 0.65
3: C4-C5-C6-O7 159°; C5-C6-O8-H16 -7°; C9-C10-C11-C12 -180°, 6.01
4: C4-C5-C6-O7 160°; C5-C6-O8-H16 -6°; C9-C10-C11-C12 5°, 6.68